Isomers (computed, gas phase, 298.15 K):

C13H22N5O2PS (±4 kJ/mol)

{"isomer": "C[P@@](CNC(=O)CCS[C@@]12CCC[C@@H]1CCN2)c1nnno1", "delta_h_relative_to_the_lowest_isomer_listed_kj_per_mol": 0}
{"isomer": "C[P@@]([C@H]1C[C@@H]2C[C@]2(SCOc2cncnn2)C1)[C@H](CO)NN", "delta_h_relative_to_the_lowest_isomer_listed_kj_per_mol": 201}

C11H15N (±2 kJ/mol)

{"isomer": "CC/C=N/CCc1ccccc1", "delta_h_relative_to_the_lowest_isomer_listed_kj_per_mol": 0}
{"isomer": "CCC/N=C/Cc1ccccc1", "delta_h_relative_to_the_lowest_isomer_listed_kj_per_mol": 4}
{"isomer": "CC/N=C/CCc1ccccc1", "delta_h_relative_to_the_lowest_isomer_listed_kj_per_mol": 4}

C6H9NO3 (±0.8 kJ/mol)

{"isomer": "CC(=O)N[C@@H]1O[C@@H]1C(C)=O", "delta_h_relative_to_the_lowest_isomer_listed_kj_per_mol": 0}
{"isomer": "CC(=O)N[C@@H]1O[C@H]1C(C)=O", "delta_h_relative_to_the_lowest_isomer_listed_kj_per_mol": 4}